Enthalpies of isomers (computed, isolated molecules, 298.15 K, ±0.2 kcal/mol):

C12H19ClN6:

isomer,ΔH relative to the lowest isomer listed (kcal/mol)
CN(C)[C@@H]1CNC[C@@H](/N=C\c2cnncn2)C[C@@H]1Cl,8.3
CN(C)[C@@H]1CNC[C@@H](/N=C\c2cnncn2)C[C@H]1Cl,7.3
CN(C)[C@@H]1CNC[C@@H](/N=C/c2cnncn2)C[C@@H]1Cl,0.6
CN(C)[C@@H]1CNC[C@@H](/N=C/c2cnncn2)C[C@H]1Cl,0.0

C10H17NO2:

isomer,ΔH relative to the lowest isomer listed (kcal/mol)
CC(=O)N[C@@H]1C[C@@H]2CCCC[C@H]2O1,1.5
CC(=O)N[C@@H]1C[C@H]2CCCC[C@@H]2O1,0.8
CC(=O)N[C@@H]1C[C@@H]2CCCC[C@@H]2O1,0.0
CC(=O)N[C@@H]1C[C@H]2CCCC[C@H]2O1,0.0

C5H7NO3:

isomer,ΔH relative to the lowest isomer listed (kcal/mol)
O=C(O)/C=N\C[C@@H]1CO1,3.6
O=C(O)/C=N/C[C@@H]1CO1,0.0